# Bond lengths and angles (computed, isolated molecules, atoms numbered as in the SMILES, hydrogens last)

## C=COCC(=C)OC(C)=O

| bond | length (Å) |
| --- | --- |
| C1=C2 | 1.331 |
| C2-O3 | 1.363 |
| O3-C4 | 1.410 |
| C4-C5 | 1.500 |
| C5=C6 | 1.322 |
| C5-O7 | 1.401 |
| O7-C8 | 1.359 |
| C8-C9 | 1.497 |
| C8=O10 | 1.201 |

| angle | value (degrees) |
| --- | --- |
| C1-C2-O3 | 127.8 |
| C2-O3-C4 | 116.7 |
| O3-C4-C5 | 113.1 |
| C4-C5-C6 | 127.2 |
| C4-C5-O7 | 112.7 |
| C6-C5-O7 | 119.8 |
| C5-O7-C8 | 116.4 |
| O7-C8-C9 | 110.4 |
| O7-C8-O10 | 123.4 |
| C9-C8-O10 | 126.2 |

## C=COCC(=C)[SiH3]

| bond | length (Å) |
| --- | --- |
| C1=C2 | 1.334 |
| C2-O3 | 1.354 |
| O3-C4 | 1.422 |
| C4-C5 | 1.499 |
| C5=C6 | 1.337 |
| C5-Si7 | 1.868 |

| angle | value (degrees) |
| --- | --- |
| C1-C2-O3 | 127.5 |
| C2-O3-C4 | 115.9 |
| O3-C4-C5 | 107.6 |
| C4-C5-C6 | 120.3 |
| C4-C5-Si7 | 118.3 |
| C6-C5-Si7 | 121.4 |

## C=COCC(=C)c1ccc(C#N)cc1

| bond | length (Å) |
| --- | --- |
| C1=C2 | 1.334 |
| C2-O3 | 1.354 |
| O3-C4 | 1.418 |
| C4-C5 | 1.498 |
| C5=C6 | 1.338 |
| C5-C7 | 1.479 |
| C7:C8 | 1.399 |
| C8:C9 | 1.385 |
| C9:C10 | 1.396 |
| C10-C11 | 1.434 |
| C11#N12 | 1.158 |
| C10:C13 | 1.395 |
| C13:C14 | 1.386 |
| C14:C7 | 1.398 |

| angle | value (degrees) |
| --- | --- |
| C1-C2-O3 | 127.6 |
| C2-O3-C4 | 115.5 |
| O3-C4-C5 | 108.7 |
| C4-C5-C6 | 119.6 |
| C4-C5-C7 | 117.9 |
| C6-C5-C7 | 122.4 |
| C5-C7-C8 | 120.7 |
| C5-C7-C14 | 120.9 |
| C8-C7-C14 | 118.4 |
| C7-C8-C9 | 121.1 |
| C8-C9-C10 | 119.7 |
| C9-C10-C11 | 120.1 |
| C9-C10-C13 | 119.9 |
| C11-C10-C13 | 120.0 |

## C=COCC(=C)c1ccc(F)cc1

| bond | length (Å) |
| --- | --- |
| C1=C2 | 1.334 |
| C2-O3 | 1.353 |
| O3-C4 | 1.419 |
| C4-C5 | 1.498 |
| C5=C6 | 1.338 |
| C5-C7 | 1.479 |
| C7:C8 | 1.398 |
| C8:C9 | 1.388 |
| C9:C10 | 1.383 |
| C10-F11 | 1.343 |
| C10:C12 | 1.382 |
| C12:C13 | 1.389 |
| C13:C7 | 1.397 |

| angle | value (degrees) |
| --- | --- |
| C1-C2-O3 | 127.8 |
| C2-O3-C4 | 115.6 |
| O3-C4-C5 | 108.8 |
| C4-C5-C6 | 119.4 |
| C4-C5-C7 | 117.9 |
| C6-C5-C7 | 122.6 |
| C5-C7-C8 | 120.8 |
| C5-C7-C13 | 121.0 |
| C8-C7-C13 | 118.2 |
| C7-C8-C9 | 121.3 |
| C8-C9-C10 | 118.5 |
| C9-C10-F11 | 118.9 |
| C9-C10-C12 | 122.1 |
| F11-C10-C12 | 119.0 |

## C=COCC(=C)c1ccc(N)cc1

| bond | length (Å) |
| --- | --- |
| C1=C2 | 1.335 |
| C2-O3 | 1.351 |
| O3-C4 | 1.420 |
| C4-C5 | 1.499 |
| C5=C6 | 1.339 |
| C5-C7 | 1.476 |
| C7:C8 | 1.398 |
| C8:C9 | 1.385 |
| C9:C10 | 1.397 |
| C10-N11 | 1.395 |
| C10:C12 | 1.395 |
| C12:C13 | 1.387 |
| C13:C7 | 1.397 |

| angle | value (degrees) |
| --- | --- |
| C1-C2-O3 | 127.8 |
| C2-O3-C4 | 115.6 |
| O3-C4-C5 | 109.0 |
| C4-C5-C6 | 118.9 |
| C4-C5-C7 | 118.0 |
| C6-C5-C7 | 123.1 |
| C5-C7-C8 | 121.2 |
| C5-C7-C13 | 121.5 |
| C8-C7-C13 | 117.3 |
| C7-C8-C9 | 121.6 |
| C8-C9-C10 | 120.6 |
| C9-C10-N11 | 120.6 |
| C9-C10-C12 | 118.4 |
| N11-C10-C12 | 120.8 |